**Calculated conformers (gas phase, atoms numbered as in the SMILES, hydrogens last, ±0.4 kJ/mol)**

CC(C)(C)[C@@H](CC[C@@H]1CC[C@@H]2CN[C@H]2C1)c1nn[nH]n1

conformer: shape | relative energy (kJ/mol)
1: C1-C2-C5-C6 69°; C2-C5-C6-C7 -169°; C5-C6-C7-C8 175°; C6-C7-C8-C9 -180°; C2-C5-C16-N17 99°; C7 on C8 axial; C12 on C11 equatorial; N13 on C14 equatorial | 0.00
2: C1-C2-C5-C6 -173°; C2-C5-C6-C7 -171°; C5-C6-C7-C8 60°; C6-C7-C8-C9 -180°; C2-C5-C16-N17 104° | 7.02
3: C1-C2-C5-C6 69°; C2-C5-C6-C7 -171°; C5-C6-C7-C8 176°; C6-C7-C8-C9 -177°; C2-C5-C16-N17 -78° | 7.18
4: C1-C2-C5-C6 -173°; C2-C5-C6-C7 -167°; C5-C6-C7-C8 -179°; C6-C7-C8-C9 -69°; C2-C5-C16-N17 101° | 10.48

CC(C)(C)[C@@H](CC[C@@H]1CC[C@H]2CN[C@@H]2C1)c1nn[nH]n1

1: C1-C2-C5-C6 70°; C2-C5-C6-C7 -172°; C5-C6-C7-C8 57°; C6-C7-C8-C9 -179°; C2-C5-C16-N17 106°; C7 on C8 equatorial; C12 on C11 equatorial; N13 on C14 equatorial | 0.00
2: C1-C2-C5-C6 -51°; C2-C5-C6-C7 -168°; C5-C6-C7-C8 -176°; C6-C7-C8-C9 -63°; C2-C5-C16-N17 -77°; C7 on C8 equatorial; C12 on C11 equatorial; N13 on C14 equatorial | 1.49
3: C1-C2-C5-C6 68°; C2-C5-C6-C7 -169°; C5-C6-C7-C8 173°; C6-C7-C8-C9 -173°; C2-C5-C16-N17 102°; C7 on C8 equatorial; C12 on C11 equatorial; N13 on C14 equatorial | 2.08
4: C1-C2-C5-C6 -51°; C2-C5-C6-C7 -155°; C5-C6-C7-C8 -69°; C6-C7-C8-C9 -64°; C2-C5-C16-N17 -79°; C7 on C8 equatorial; C12 on C11 equatorial; N13 on C14 equatorial | 3.27
5: C1-C2-C5-C6 -52°; C2-C5-C6-C7 -173°; C5-C6-C7-C8 56°; C6-C7-C8-C9 -180°; C2-C5-C16-N17 -74°; C7 on C8 equatorial; C12 on C11 equatorial; N13 on C14 equatorial | 10.91

CC(C)(C)[C@@H](CC[C@H]1CC[C@@H]2CN[C@@H]2C1)c1nn[nH]n1

1: C1-C2-C5-C6 -51°; C2-C5-C6-C7 -169°; C5-C6-C7-C8 -178°; C6-C7-C8-C9 174°; C2-C5-C16-N17 -75° | 0.00
2: C1-C2-C5-C6 -52°; C2-C5-C6-C7 -167°; C5-C6-C7-C8 179°; C6-C7-C8-C9 -59°; C2-C5-C16-N17 101° | 3.72
3: C1-C2-C5-C6 70°; C2-C5-C6-C7 -169°; C5-C6-C7-C8 -180°; C6-C7-C8-C9 176°; C2-C5-C16-N17 -75° | 9.94
4: C1-C2-C5-C6 -174°; C2-C5-C6-C7 -177°; C5-C6-C7-C8 53°; C6-C7-C8-C9 57°; C2-C5-C16-N17 111° | 10.10
5: C1-C2-C5-C6 -51°; C2-C5-C6-C7 -167°; C5-C6-C7-C8 179°; C6-C7-C8-C9 68°; C2-C5-C16-N17 -77° | 10.71